**Geometry and vibrations of CC(=O)O[C@@H](C)CCN, C6H13NO2 (calculated, isolated molecules, Å, at the energy minimum)**

22
C6H13NO2
C 1.3529 -0.2631 -2.6926
C 0.3877 0.2186 -1.6500
O -0.0235 1.3510 -1.5647
O 0.0449 -0.7785 -0.8239
C -0.8873 -0.4828 0.2491
C -1.8488 -1.6476 0.3070
C -0.1105 -0.3090 1.5404
C 0.8301 0.8860 1.5541
N 0.0856 2.1350 1.4163
H 0.9214 -1.1009 -3.2355
H 1.5855 0.5482 -3.3725
H 2.2609 -0.6168 -2.2079
H -1.4111 0.4359 -0.0071
H -1.3132 -2.5712 0.5232
H -2.3738 -1.7630 -0.6392
H -2.5830 -1.4804 1.0934
H 0.4537 -1.2266 1.7257
H -0.8337 -0.1882 2.3489
H 1.6006 0.7537 0.7840
H 1.3464 0.9015 2.5138
H 0.6635 2.9151 1.6957
H -0.1482 2.2831 0.4418

Harmonic vibrations (cm^-1): 40, 72, 93, 121, 162, 204, 232, 245, 297, 320, 416, 425, 466, 536, 611, 636, 794, 864, 872, 904, 957, 984, 1002, 1049, 1072, 1096, 1113, 1148, 1170, 1212, 1269, 1298, 1345, 1362, 1381, 1413, 1418, 1423, 1430, 1469, 1480, 1488, 1498, 1506, 1514, 1674, 1782, 2979, 3034, 3046, 3066, 3079, 3089, 3107, 3131, 3133, 3141, 3182, 3502, 3589
Zero-point energy: 121.4 kcal/mol
Entropy at 298.15 K (vibrations below 60 cm^-1 counted as 60): 425.3 J/(mol K)
Rotational constants (GHz): 1.855, 1.347, 0.945